**Calculated tautomers (gas phase, 298.15 K, ±0.013 to 0.03 eV)**

tautomer A: tautomer B, ΔH (A to B) (eV), ΔG (A to B) (eV), B at equilibrium (%)
- CP(C)C(CB(O)O)N=O: CP(C)C(CB(O)O)=NO, -0.853, -0.810, >99
- CP(C)CC(N=O)P(C)C: CP(C)CC(=NO)P(C)C, -0.704, -0.676, >99
- CS(=O)(=O)CC(N=O)C1CC1: CS(=O)(=O)CC(=NO)C1CC1, -0.833, -0.817, >99
- CS(=O)CC(N=O)S(C)(=O)=O: CS(=O)CC(=NO)S(C)(=O)=O, -0.817, -0.769, >99
- CS(=O)CC(CC#N)N=O: CS(=O)CC(CC#N)=NO, -0.857, -0.835, >99
- CSCC(Br)N=O: CSCC(Br)=NO, -0.774, -0.754, >99
- CSC=C(O)NO: CSCC(O)=NO, -0.895, -0.895, >99
- CSCC(=O)NO: CSCC(O)=NO, 0.121, 0.114, 1
- CSCC(O)N=O: CSCC(O)=NO, -1.011, -1.016, >99
- CSCCN=O: CSCC=NO, -0.731, -0.723, >99
- C[Si](C)(C)C(CC(F)(F)F)N=O: C[Si](C)(C)C(CC(F)(F)F)=NO, -0.609, -0.593, >99
- C[Si](C)(C)C(CS(C)(=O)=O)N=O: C[Si](C)(C)C(CS(C)(=O)=O)=NO, -0.691, -0.660, >99
- C[Si](C)(C)CC(C#N)N=O: C[Si](C)(C)CC(C#N)=NO, -0.868, -0.838, >99
- Cc1ccc(CC(N=O)B(O)O)cc1: Cc1ccc(CC(=NO)B(O)O)cc1, -0.848, -0.848, >99